Calculated positions (Å) and forces (meV/Å, ±9), one bond to hydrogen stretched or pressed. Atoms in the order of the SMILES, hydrogens last

molecule                               bond     relaxed length (Å)  length (Å)  force on H, away from its neighbour (meV/Å)  energy above the relaxed shape (meV)
Fc1ccc([C@H]2C[C@H]2/C=C/c2ccncc2)cc1  C12–H27  1.081               1.189       -2808                                        170

Fc1ccc([C@H]2C[C@H]2/C=C/c2ccncc2)cc1:

atom x y z Fx Fy Fz
F1 1.428 3.776 -3.041 2 7 4
C2 0.780 2.618 -2.830 -11 -2 -9
C3 1.283 1.460 -3.388 5 -18 0
C4 0.604 0.265 -3.160 7 13 -2
C5 -0.554 0.230 -2.388 2 -9 -3
C6 -1.293 -1.041 -2.145 -5 6 -4
C7 -0.569 -2.335 -1.962 -4 -9 -15
C8 -1.253 -1.699 -0.773 2 13 33
C9 -0.431 -1.105 0.288 -17 -18 7
C10 -0.769 -1.107 1.584 12 -2 -46
C11 0.026 -0.530 2.670 -12 0 -107
C12 1.144 0.282 2.467 785 635 -2386
C13 1.839 0.768 3.563 102 75 -78
N14 1.509 0.518 4.836 -35 -19 -19
C15 0.434 -0.249 5.027 -18 -13 -21
C16 -0.328 -0.785 3.996 61 43 13
C17 -1.030 1.425 -1.843 4 -4 0
C18 -0.370 2.627 -2.059 13 -2 -4
H19 2.182 1.497 -3.985 -1 4 0
H20 0.983 -0.650 -3.593 -1 1 -2
H21 -2.257 -1.105 -2.634 -2 3 -3
H22 -1.001 -3.233 -2.374 -5 -2 0
H23 0.511 -2.305 -1.962 16 -3 3
H24 -2.175 -2.157 -0.442 -7 -1 -5
H25 0.500 -0.645 -0.028 -6 -5 5
H26 -1.695 -1.588 1.881 -7 -3 6
H27 1.504 0.575 1.372 -843 -679 2591
H28 2.708 1.398 3.416 -15 -9 4
H29 0.167 -0.446 6.056 -2 -1 21
H30 -1.188 -1.400 4.223 -5 -8 -2
H31 -1.923 1.410 -1.233 -10 1 11
H32 -0.726 3.556 -1.639 -5 9 6